## Reaction enthalpies from bond strengths (calculated, isolated molecules, 298.15 K, bond dissociation enthalpies in kJ/mol, from a machine-learned potential, ±2 kJ/mol)

CN(CC(C)(C)C)C(=O)C[N+](=O)[O-] + methane, C -> neopentane, CC(C)(C)C + CN(C)C(=O)C[N+](=O)[O-]: ΔH 14 kJ/mol
  broken: C-C in CN(CC(C)(C)C)C(=O)C[N+](=O)[O-] 334, C-H in methane, C 438
  formed: C-C in neopentane, CC(C)(C)C 366, C-H in CN(C)C(=O)C[N+](=O)[O-] 392